## Enthalpies of isomers of C8H12O3, calculated (gas phase, 298.15 K, from a machine-learned potential, ±2 kJ/mol)

{"isomer": "C=C[C@H]1CO[C@@H](OC(C)=O)C1", "relative_enthalpy_kj_per_mol": 0.0}
{"isomer": "CO[C@H]1CC[C@H](C(C)=O)C1=O", "relative_enthalpy_kj_per_mol": 10.4}